**Calculated bond dissociation enthalpy by substituent (gas phase, 298.15 K, ±3 kJ/mol)**

substituent: molecule, product, bond dissociation enthalpy (kJ/mol)
- dimethylamino: CN(C)c1ccc2cccc(C(=O)O)c2c1, CN(C)c1ccc2cc[c]c(C(=O)O)c2c1 + [H], 471.4
- amino: Nc1ccc2cccc(C(=O)O)c2c1, Nc1ccc2cc[c]c(C(=O)O)c2c1 + [H], 472.0
- cyclopropyl: O=C(O)c1cccc2ccc(C3CC3)cc12, O=C(O)c1[c]ccc2ccc(C3CC3)cc12 + [H], 472.4
- methoxy: COc1ccc2cccc(C(=O)O)c2c1, COc1ccc2cc[c]c(C(=O)O)c2c1 + [H], 472.4
- tert-butyl: CC(C)(C)c1ccc2cccc(C(=O)O)c2c1, CC(C)(C)c1ccc2cc[c]c(C(=O)O)c2c1 + [H], 472.5
- ethyl: CCc1ccc2cccc(C(=O)O)c2c1, CCc1ccc2cc[c]c(C(=O)O)c2c1 + [H], 472.5
- isopropyl: CC(C)c1ccc2cccc(C(=O)O)c2c1, CC(C)c1ccc2cc[c]c(C(=O)O)c2c1 + [H], 472.5
- methylthio: CSc1ccc2cccc(C(=O)O)c2c1, CSc1ccc2cc[c]c(C(=O)O)c2c1 + [H], 472.5
- methyl: Cc1ccc2cccc(C(=O)O)c2c1, Cc1ccc2cc[c]c(C(=O)O)c2c1 + [H], 472.6
- aminomethyl: NCc1ccc2cccc(C(=O)O)c2c1, NCc1ccc2cc[c]c(C(=O)O)c2c1 + [H], 472.7
- mercapto: O=C(O)c1cccc2ccc(S)cc12, O=C(O)c1[c]ccc2ccc(S)cc12 + [H], 472.7
- acetamido: CC(=O)Nc1ccc2cccc(C(=O)O)c2c1, CC(=O)Nc1ccc2cc[c]c(C(=O)O)c2c1 + [H], 472.8
- hydroxy: O=C(O)c1cccc2ccc(O)cc12, O=C(O)c1[c]ccc2ccc(O)cc12 + [H], 472.8
- H: O=C(O)c1cccc2ccccc12, O=C(O)c1[c]ccc2ccccc12 + [H], 472.9
- vinyl: C=Cc1ccc2cccc(C(=O)O)c2c1, C=Cc1ccc2cc[c]c(C(=O)O)c2c1 + [H], 472.9
- hydroxymethyl: O=C(O)c1cccc2ccc(CO)cc12, O=C(O)c1[c]ccc2ccc(CO)cc12 + [H], 473.2
- fluoro: O=C(O)c1cccc2ccc(F)cc12, O=C(O)c1[c]ccc2ccc(F)cc12 + [H], 473.4
- ethynyl: C#Cc1ccc2cccc(C(=O)O)c2c1, C#Cc1ccc2cc[c]c(C(=O)O)c2c1 + [H], 473.4
- acetoxy: CC(=O)Oc1ccc2cccc(C(=O)O)c2c1, CC(=O)Oc1ccc2cc[c]c(C(=O)O)c2c1 + [H], 473.4
- chloro: O=C(O)c1cccc2ccc(Cl)cc12, O=C(O)c1[c]ccc2ccc(Cl)cc12 + [H], 473.5
- bromo: O=C(O)c1cccc2ccc(Br)cc12, O=C(O)c1[c]ccc2ccc(Br)cc12 + [H], 473.5
- methoxycarbonyl: COC(=O)c1ccc2cccc(C(=O)O)c2c1, COC(=O)c1ccc2cc[c]c(C(=O)O)c2c1 + [H], 473.6
- acetyl: CC(=O)c1ccc2cccc(C(=O)O)c2c1, CC(=O)c1ccc2cc[c]c(C(=O)O)c2c1 + [H], 473.7
- carboxy: O=C(O)c1ccc2cccc(C(=O)O)c2c1, O=C(O)c1ccc2cc[c]c(C(=O)O)c2c1 + [H], 473.8
- carbamoyl: NC(=O)c1ccc2cccc(C(=O)O)c2c1, NC(=O)c1ccc2cc[c]c(C(=O)O)c2c1 + [H], 473.9
- formyl: O=Cc1ccc2cccc(C(=O)O)c2c1, O=Cc1ccc2cc[c]c(C(=O)O)c2c1 + [H], 474.0
- trifluoromethyl: O=C(O)c1cccc2ccc(C(F)(F)F)cc12, O=C(O)c1[c]ccc2ccc(C(F)(F)F)cc12 + [H], 474.2
- cyano: N#Cc1ccc2cccc(C(=O)O)c2c1, N#Cc1ccc2cc[c]c(C(=O)O)c2c1 + [H], 474.3
- nitro: O=C(O)c1cccc2ccc([N+](=O)[O-])cc12, O=C(O)c1[c]ccc2ccc([N+](=O)[O-])cc12 + [H], 474.8
- methylsulfonyl: CS(=O)(=O)c1ccc2cccc(C(=O)O)c2c1, CS(=O)(=O)c1ccc2cc[c]c(C(=O)O)c2c1 + [H], 475.1